Tautomers (calculated, isolated molecules, 298.15 K, from a machine-learned potential, ±0.016 eV)

tautomer A	tautomer B	ΔH (A to B) (eV)	ΔG (A to B) (eV)
NC(C(=O)O)C1CC1	N=C(C(O)O)C1CC1	0.769	0.756
NC(C(=O)O)C1CC1	NC(=C(O)O)C1CC1	0.912	0.920
NC(C(=O)O)C1CC1	NC(=C1CC1)C(O)O	1.341	1.312
Oc1cncnc1O	O=C1CNC=NC1=O	0.802	0.746
Oc1cncnc1O	O=c1nc[nH]cc1O	0.095	0.099
Oc1cncnc1O	O=c1[nH]cncc1O	-0.196	-0.189
Oc1cncnc1O	O=C1CN=CNC1=O	0.461	0.414
O=C(O)C(=O)CCCl	O=C(O)C(O)=CCCl	0.133	0.133
N#Cc1nccc(O)n1	N#Cc1nccc(=O)[nH]1	0.077	0.068
N#Cc1nccc(O)n1	N#Cc1nc(=O)cc[nH]1	0.453	0.428